**Isomers, computed (isolated molecules, 298.15 K, machine-learned potential, ±1.2 kJ/mol)**

**C12H17ClSi**

| isomer | relative enthalpy (kJ/mol) |
| --- | --- |
| C[Si](C)(C)/C=C/c1cccc(CCl)c1 | 0.0 |
| C[Si](C)(C)/C=C\c1cccc(CCl)c1 | 9.7 |

**C18H27NO3**

| isomer | relative enthalpy (kJ/mol) |
| --- | --- |
| O=C[C@H]1[C@H]2[C@@H](C[C@H]1NO)[C@@H]1CCC[C@]21CC(=O)C1CCCC1 | 0.0 |
| O=C[C@H]1[C@H]2[C@@H](C[C@H]1NO)[C@H]1CCC[C@@]21CC(=O)C1CCCC1 | 21.6 |
| O=C[C@H]1[C@H]2[C@@H](C[C@@H]1NO)[C@H]1CCC[C@@]21CC(=O)C1CCCC1 | 23.9 |
| O=C[C@H]1[C@H]2[C@@H](C[C@@H]1NO)[C@@H]1CCC[C@@]21CC(=O)C1CCCC1 | 113.5 |

**C10H15ClN2O3**

| isomer | relative enthalpy (kJ/mol) |
| --- | --- |
| C#C[C@]1(O)[C@H]([N+](=O)[O-])[C@@H](Cl)CCCC[C@H]1N | 0.0 |
| C#C[C@@]1(O)[C@H]([N+](=O)[O-])[C@H](Cl)CCCC[C@H]1N | 5.2 |
| C#C[C@]1(O)[C@H](N)CCCC[C@H](Cl)[C@@H]1[N+](=O)[O-] | 21.2 |
| C#C[C@]1(O)[C@@H](N)CCCC[C@@H](Cl)[C@H]1[N+](=O)[O-] | 21.4 |

**C19H28N2O**

| isomer | relative enthalpy (kJ/mol) |
| --- | --- |
| C#CN1CCC[C@H]2N[C@]3(O[C@@](C)(C#C)CC)CC[C@@H]3[C@@H]2CC1 | 0.0 |
| C#CN1CCC[C@H]2N[C@]3(O[C@](C)(C#C)CC)CC[C@@H]3[C@H]2CC1 | 6.2 |
| C#CN1CCC[C@H]2N[C@@]3(O[C@](C)(C#C)CC)CC[C@@H]3[C@@H]2CC1 | 98.6 |